**Conformers (calculated, isolated molecules, atoms numbered as in the SMILES, hydrogens last, from a machine-learned potential, ±0.1 kcal/mol)**

**C=CCC1=C[C@@H]1N**

conformer  shape                                                   relative energy (kcal/mol)
1          C1-C2-C3-C4 -124°; C2-C3-C4-C5 119°; C5-C6-N7-H15 94°   0.00
2          C1-C2-C3-C4 121°; C2-C3-C4-C5 -3°; C5-C6-N7-H15 -23°    0.03
3          C1-C2-C3-C4 -119°; C2-C3-C4-C5 -2°; C5-C6-N7-H15 -24°   0.05
4          C1-C2-C3-C4 121°; C2-C3-C4-C5 -1°; C5-C6-N7-H15 -154°   0.19
5          C1-C2-C3-C4 122°; C2-C3-C4-C5 -126°; C5-C6-N7-H15 -21°  0.31

**C=CCC1=C[C@@H]1c1ccc(C)cc1**

conformer  shape                                                   relative energy (kcal/mol)
1          C1-C2-C3-C4 119°; C2-C3-C4-C5 -6°; C5-C6-C7-C8 154°     0.00
2          C1-C2-C3-C4 120°; C2-C3-C4-C5 -3°; C5-C6-C7-C8 156°     0.00
3          C1-C2-C3-C4 -120°; C2-C3-C4-C5 2°; C5-C6-C7-C8 -22°     0.03
4          C1-C2-C3-C4 9°; C2-C3-C4-C5 -124°; C5-C6-C7-C8 157°     0.22
5          C1-C2-C3-C4 -116°; C2-C3-C4-C5 -121°; C5-C6-C7-C8 155°  0.36